Computed geometry and vibrations of CO[C@H]1CCN(/C(=N\O)NN)C1, C6H14N4O2 (isolated molecules, Å, at the energy minimum):

Frequencies (harmonic, cm-1): 39, 66, 107, 126, 179, 182, 217, 226, 229, 244, 290, 310, 328, 347, 384, 421, 476, 580, 631, 678, 716, 781, 827, 876, 892, 953, 971, 984, 995, 1003, 1070, 1111, 1127, 1150, 1186, 1200, 1205, 1213, 1236, 1253, 1272, 1333, 1336, 1356, 1368, 1383, 1387, 1408, 1430, 1481, 1483, 1498, 1501, 1511, 1519, 1525, 1704, 1714, 3001, 3010, 3028, 3060, 3068, 3073, 3111, 3113, 3141, 3142, 3465, 3552, 3575, 3859
Zero-point energy: 140.4 kcal/mol
Entropy at 298.15 K (vibrations below 60 cm^-1 counted as 60): 464.4 J/(mol K)
Rotational constants (GHz): 1.446, 0.579, 0.528

26
CO[C@H]1CCN(/C(=N\O)NN)C1 C6H14N4O2
H -0.515 0.077 1.514
H 1.602 -0.116 -2.003
H 2.455 -1.526 -0.198
H -0.325 3.699 -2.428
N -0.388 1.830 -1.831
C 0.891 -0.514 -1.283
C 1.419 -1.699 -0.489
H -0.932 1.047 -2.157
O -0.721 -2.215 0.357
H 1.226 0.107 1.772
N -1.046 3.039 -2.165
C -1.570 -2.473 1.453
H -1.834 -1.561 1.993
H -1.468 3.413 -1.320
H -0.018 -0.815 -1.813
N 0.623 0.466 -0.228
H -2.476 -2.920 1.055
H 0.441 3.301 1.949
H 0.940 -2.256 1.580
C 0.037 1.670 -0.510
O 0.558 2.451 1.522
H 1.343 -2.640 -1.026
C 0.445 -0.190 1.074
N -0.115 2.675 0.285
H -1.102 -3.171 2.153
C 0.533 -1.678 0.744